Reaction energies (computed, isolated molecules, 298.15 K, machine-learned potential, ±2 kJ/mol)

reaction: type | reaction enthalpy (kJ/mol)
FC(F)(F)ON1CC1 + ClCl (chlorine) -> FC(F)(F)ON1CC1Cl + Cl (hydrogen chloride): chlorination of a saturated carbon | -113
FCC1CN1Br + ClCl (chlorine) -> FCC1(Cl)CN1Br + Cl (hydrogen chloride): chlorination of a saturated carbon | -111
FCC1CN1Br + C (methane) -> CC1CN1Br + CF (fluoromethane): exchange of groups with methane | 14
FCC1CN1Br + ClCl (chlorine) -> FC(Cl)C1CN1Br + Cl (hydrogen chloride): chlorination of a saturated carbon | -128
FCN1CC1 + ClCl (chlorine) -> FCN1CC1Cl + Cl (hydrogen chloride): chlorination of a saturated carbon | -122
FCN1CC1 + ClCl (chlorine) -> FC(Cl)N1CC1 + Cl (hydrogen chloride): chlorination of a saturated carbon | -127
FN1CC1 + ClCl (chlorine) -> FN1CC1Cl + Cl (hydrogen chloride): chlorination of a saturated carbon | -112
N#CC1CN1CF + O (water) -> NC(=O)C1CN1CF: addition of water to the C≡N bond | -93
N#CC1CN1CF + ClCl (chlorine) -> N#CC1C(Cl)N1CF + Cl (hydrogen chloride): chlorination of a saturated carbon | -107
N#CC1CN1CF + ClCl (chlorine) -> N#CC1(Cl)CN1CF + Cl (hydrogen chloride): chlorination of a saturated carbon | -95
N#CC1CN1CF + C (methane) -> C#N (hydrogen cyanide) + CC1CN1CF: exchange of groups with methane | 21
N#CCC1CN1C#N + O (water) -> N#CCC1CN1C(N)=O: addition of water to the C≡N bond | -134
N#CCC1CN1C#N + O (water) -> N#CN1CC1CC(N)=O: addition of water to the C≡N bond | -88
N#CCC1CN1C#N + ClCl (chlorine) -> N#CC(Cl)C1CN1C#N + Cl (hydrogen chloride): chlorination of a saturated carbon | -91
N#CCC1CN1C#N + ClCl (chlorine) -> N#CCC1(Cl)CN1C#N + Cl (hydrogen chloride): chlorination of a saturated carbon | -108
N#CCN1CC1Br + ClCl (chlorine) -> N#CCN1C(Cl)C1Br + Cl (hydrogen chloride): chlorination of a saturated carbon | -112
N#CCN1CC1Br + ClCl (chlorine) -> N#CC(Cl)N1CC1Br + Cl (hydrogen chloride): chlorination of a saturated carbon | -107
N#CCN1CC1Br + Cl (hydrogen chloride) -> N#CCN1CC1Cl + Br (hydrogen bromide): exchange of bromine for chlorine | 5
N#CCN1CC1Br + O (water) -> NC(=O)CN1CC1Br: addition of water to the C≡N bond | -90
N#CCN1CC1C(N)=O + C (methane) -> CC1CN1CC#N + NC=O (formamide): exchange of groups with methane | 35
N#CCN1CC1C(N)=O + O (water) -> NC(=O)CN1CC1C(N)=O: addition of water to the C≡N bond | -87
N#CCN1CC1C(N)=O + O (water) -> N (ammonia) + N#CCN1CC1C(=O)O: hydrolysis of the C(=O)-N bond | 18
N#CCN1CC1C(N)=O + C (methane) -> CC#N (acetonitrile) + CN1CC1C(N)=O: exchange of groups with methane | -3
N#CCN1CC1[SiH3] + O (water) -> NC(=O)CN1CC1[SiH3]: addition of water to the C≡N bond | -87
N#CCN1CC1[SiH3] + ClCl (chlorine) -> N#CCN1C([SiH3])C1Cl + Cl (hydrogen chloride): chlorination of a saturated carbon | -119
N#CCN1CC1[SiH3] + C (methane) -> C#N (hydrogen cyanide) + CCN1CC1[SiH3]: exchange of groups with methane | 27
N#CCN1CC1[SiH3] + C (methane) -> CC#N (acetonitrile) + CN1CC1[SiH3]: exchange of groups with methane | 3
NC(=O)N1CC1 + O (water) -> N (ammonia) + O=C(O)N1CC1: hydrolysis of the C(=O)-N bond | 22
NC(=O)N1CC1 + ClCl (chlorine) -> NC(=O)N1CC1Cl + Cl (hydrogen chloride): chlorination of a saturated carbon | -124
NCN1CC1 + ClCl (chlorine) -> NCN1CC1Cl + Cl (hydrogen chloride): chlorination of a saturated carbon | -122
NCN1CC1 + ClCl (chlorine) -> NC(Cl)N1CC1 + Cl (hydrogen chloride): chlorination of a saturated carbon | -147
NN1CC1 + ClCl (chlorine) -> NN1CC1Cl + Cl (hydrogen chloride): chlorination of a saturated carbon | -121